Distorted molecules: calculated positions (Å), relaxed positions (Å), forces (eV/Å, ±0.009) and work on the way back, half of force times distance (eV); atoms in the order of the SMILES, hydrogens last

O=C(CS)C1CC1:

Positions:
O1 1.197 -1.110 -0.764
C2 0.786 -0.090 -0.279
C3 1.745 0.952 0.225
S4 1.763 1.013 2.056
C5 -0.643 0.147 -0.095
C6 -1.587 -0.296 -1.169
C7 -1.577 -0.978 0.109
H8 1.418 1.971 -0.093
H9 2.731 0.734 -0.150
H10 2.145 -0.204 2.276
H11 -0.952 1.096 0.405
H12 -2.379 0.352 -1.441
H13 -1.065 -0.775 -2.045
H14 -1.052 -1.973 0.142
H15 -2.412 -0.875 0.787

Relaxed positions:
O1 1.191 -1.103 -0.766
C2 0.777 -0.081 -0.256
C3 1.742 0.970 0.244
S4 1.730 1.028 2.058
C5 -0.669 0.190 -0.085
C6 -1.576 -0.298 -1.199
C7 -1.572 -1.007 0.106
H8 1.426 1.964 -0.074
H9 2.738 0.760 -0.132
H10 2.128 -0.236 2.238
H11 -0.935 1.104 0.423
H12 -2.418 0.329 -1.446
H13 -1.077 -0.780 -2.025
H14 -1.070 -1.961 0.145
H15 -2.413 -0.877 0.768

Forces:
O1 0.473 -0.936 -0.596
C2 -0.067 0.297 0.654
C3 -0.277 0.858 0.142
S4 -0.497 1.349 -0.423
C5 -0.829 2.624 1.060
C6 1.161 -0.733 -2.499
C7 0.446 -2.731 0.827
H8 0.299 -0.733 0.281
H9 0.254 0.030 -0.113
H10 0.389 -1.240 0.041
H11 0.607 -0.859 -0.414
H12 -0.569 0.468 -0.025
H13 -0.747 0.366 1.112
H14 -0.782 1.097 -0.062
H15 0.140 0.142 0.014

Work:
O1 -0.004
C2 0.009
C3 0.009
S4 0.018
C5 0.072
C6 0.045
C7 0.039
H8 0.006
H9 0.000
H10 0.016
H11 -0.002
H12 0.006
H13 0.015
H14 0.014
H15 0.000

Sum of the work: 0.243 eV. Energy above the relaxed shape: 0.245 eV

COCC[C@H](CO)COC:

Positions:
C1 -1.967 2.792 -1.927
O2 -1.309 1.599 -1.664
C3 -0.161 1.854 -0.856
C4 0.551 0.555 -0.644
C5 -0.314 -0.572 -0.072
C6 -1.000 -0.118 1.246
O7 -0.071 0.448 2.178
C8 0.493 -1.830 0.126
O9 1.457 -1.652 1.113
C10 2.200 -2.847 1.344
H11 -2.861 2.565 -2.525
H12 -1.385 3.557 -2.438
H13 -2.351 3.259 -0.960
H14 0.512 2.587 -1.392
H15 -0.463 2.268 0.053
H16 1.409 0.708 -0.047
H17 0.936 0.172 -1.592
H18 -1.161 -0.810 -0.757
H19 -1.502 -0.942 1.714
H20 -1.713 0.642 1.005
H21 0.660 -0.162 2.243
H22 -0.219 -2.649 0.462
H23 0.955 -2.159 -0.813
H24 2.964 -2.603 2.126
H25 1.557 -3.645 1.634
H26 2.711 -3.116 0.431

Relaxed positions:
C1 -2.009 2.813 -1.903
O2 -1.293 1.623 -1.676
C3 -0.151 1.849 -0.874
C4 0.569 0.537 -0.668
C5 -0.314 -0.550 -0.058
C6 -0.980 -0.107 1.243
O7 -0.073 0.447 2.179
C8 0.463 -1.838 0.134
O9 1.466 -1.648 1.121
C10 2.216 -2.824 1.329
H11 -2.869 2.565 -2.518
H12 -1.393 3.551 -2.426
H13 -2.354 3.252 -0.961
H14 0.512 2.571 -1.366
H15 -0.449 2.278 0.090
H16 1.429 0.716 -0.024
H17 0.947 0.183 -1.631
H18 -1.120 -0.776 -0.762
H19 -1.515 -0.959 1.679
H20 -1.717 0.667 1.036
H21 0.659 -0.175 2.246
H22 -0.210 -2.643 0.457
H23 0.934 -2.148 -0.807
H24 2.951 -2.614 2.100
H25 1.572 -3.646 1.655
H26 2.730 -3.123 0.411

Forces:
C1 -1.866 0.742 1.016
O2 0.692 0.100 0.027
C3 0.727 -0.306 -2.233
C4 -0.521 -0.967 -1.012
C5 -0.854 0.594 0.586
C6 1.575 -0.094 -0.280
O7 -0.641 0.372 -0.261
C8 -1.404 -1.189 -0.024
O9 0.701 -0.071 0.636
C10 0.975 1.597 0.349
H11 0.370 0.038 0.083
H12 0.373 -0.152 -0.114
H13 0.473 -0.411 -0.964
H14 -0.578 -0.610 0.537
H15 -0.482 0.836 1.591
H16 0.815 0.214 0.897
H17 -0.034 0.225 -0.223
H18 0.702 0.152 0.195
H19 -0.449 -0.594 0.152
H20 -0.444 0.477 0.025
H21 0.252 -0.324 -0.038
H22 0.653 0.619 -0.416
H23 0.031 0.034 -0.012
H24 -0.809 -0.379 -0.637
H25 -0.519 -0.674 0.436
H26 0.266 -0.230 -0.316

Work:
C1 0.059
O2 0.007
C3 0.024
C4 0.016
C5 0.011
C6 0.016
O7 0.000
C8 0.026
O9 0.006
C10 0.024
H11 -0.001
H12 -0.002
H13 0.001
H14 0.012
H15 0.030
H16 0.019
H17 0.005
H18 0.016
H19 0.005
H20 0.007
H21 0.002
H22 0.006
H23 0.000
H24 0.016
H25 0.001
H26 0.006

Sum of the work: 0.313 eV. Energy above the relaxed shape: 0.314 eV

C#C/C=C/C=C/C=C:

Positions:
C1 1.276 2.055 3.944
C2 0.568 1.578 3.215
C3 -0.140 0.946 2.168
C4 0.174 0.517 1.040
C5 -0.430 -0.131 -0.009
C6 -0.051 -0.624 -1.170
C7 -0.837 -1.315 -2.411
C8 -0.210 -1.794 -3.423
H9 1.662 2.353 4.772
H10 -1.261 0.982 2.238
H11 1.439 0.529 0.794
H12 -1.580 -0.018 -0.105
H13 1.068 -0.582 -1.336
H14 -1.733 -1.272 -2.091
H15 -0.782 -2.207 -4.155
H16 0.615 -1.711 -3.492

Relaxed positions:
C1 1.253 2.073 4.018
C2 0.595 1.582 3.131
C3 -0.200 1.011 2.102
C4 0.314 0.498 0.966
C5 -0.494 -0.080 -0.078
C6 0.021 -0.592 -1.214
C7 -0.779 -1.175 -2.269
C8 -0.260 -1.683 -3.395
H9 1.837 2.504 4.793
H10 -1.273 1.000 2.258
H11 1.388 0.513 0.821
H12 -1.569 -0.093 0.071
H13 1.096 -0.576 -1.359
H14 -1.853 -1.191 -2.118
H15 -0.887 -2.112 -4.162
H16 0.809 -1.678 -3.566

Forces:
C1 3.894 2.752 3.558
C2 -5.719 -4.804 -8.009
C3 -5.337 2.498 4.751
C4 9.707 -1.728 -4.786
C5 -6.843 0.085 -2.136
C6 3.640 -1.493 -3.395
C7 6.034 3.066 4.885
C8 -16.508 -1.482 1.274
H9 2.596 1.926 4.279
H10 0.793 -0.133 0.731
H11 -3.192 0.028 0.770
H12 1.224 -0.365 1.155
H13 -0.980 -0.308 0.004
H14 -6.827 -0.417 0.782
H15 -1.184 -1.274 -2.133
H16 18.702 1.649 -1.729

Work:
C1 0.112
C2 0.250
C3 0.085
C4 0.873
C5 0.295
C6 0.182
C7 0.736
C8 0.348
H9 0.417
H10 0.001
H11 0.092
H12 0.122
H13 -0.015
H14 0.382
H15 0.009
H16 1.905

Sum of the work: 5.794 eV. Energy above the relaxed shape: 5.555 eV

C=C[C@H](OC/C=C\c1ccco1)c1cccs1:

Positions:
C1 -2.415 -1.591 3.369
C2 -1.197 -1.230 2.974
C3 -0.896 -0.489 1.703
O4 -2.119 -0.223 1.040
C5 -1.966 0.505 -0.175
C6 -1.433 1.879 0.085
C7 -0.351 2.461 -0.456
C8 0.571 1.945 -1.443
C9 1.813 2.389 -1.798
C10 2.302 1.489 -2.792
C11 1.320 0.571 -2.974
O12 0.259 0.834 -2.170
C13 0.073 -1.250 0.839
C14 1.310 -0.845 0.422
C15 1.953 -1.800 -0.413
C16 1.181 -2.908 -0.614
S17 -0.316 -2.803 0.211
H18 -2.555 -2.132 4.293
H19 -3.215 -1.371 2.823
H20 -0.326 -1.476 3.568
H21 -0.397 0.456 1.958
H22 -2.973 0.566 -0.585
H23 -1.340 -0.046 -0.874
H24 -1.980 2.444 0.831
H25 -0.087 3.455 -0.114
H26 2.311 3.250 -1.387
H27 3.247 1.522 -3.302
H28 1.222 -0.289 -3.611
H29 1.732 0.114 0.686
H30 2.932 -1.666 -0.847
H31 1.413 -3.781 -1.202

Relaxed positions:
C1 -2.415 -1.591 3.369
C2 -1.197 -1.230 2.974
C3 -0.896 -0.489 1.703
O4 -2.119 -0.223 1.040
C5 -1.966 0.505 -0.175
C6 -1.433 1.879 0.085
C7 -0.351 2.461 -0.456
C8 0.571 1.945 -1.443
C9 1.813 2.389 -1.798
C10 2.302 1.489 -2.792
C11 1.320 0.571 -2.974
O12 0.259 0.834 -2.170
C13 0.073 -1.250 0.839
C14 1.310 -0.845 0.422
C15 1.953 -1.800 -0.413
C16 1.181 -2.908 -0.614
S17 -0.316 -2.803 0.211
H18 -2.555 -2.132 4.293
H19 -3.285 -1.352 2.776
H20 -0.326 -1.476 3.568
H21 -0.397 0.456 1.958
H22 -2.973 0.566 -0.585
H23 -1.340 -0.046 -0.874
H24 -1.980 2.444 0.831
H25 -0.087 3.455 -0.114
H26 2.311 3.250 -1.387
H27 3.247 1.522 -3.302
H28 1.222 -0.289 -3.611
H29 1.732 0.114 0.686
H30 2.932 -1.666 -0.847
H31 1.413 -3.781 -1.202

Forces:
C1 3.051 -0.828 2.066
C2 0.044 -0.028 0.044
C3 -0.009 0.009 0.015
O4 -0.005 -0.017 0.028
C5 0.013 -0.021 0.007
C6 0.029 0.032 -0.003
C7 -0.024 0.000 0.020
C8 0.007 -0.007 0.000
C9 0.004 0.011 -0.003
C10 -0.014 0.014 0.019
C11 -0.004 -0.035 -0.029
O12 0.002 -0.001 0.000
C13 -0.011 0.012 0.015
C14 0.009 0.019 -0.009
C15 0.039 -0.004 -0.018
C16 0.004 -0.029 -0.020
S17 -0.011 -0.008 0.006
H18 0.060 0.005 0.010
H19 -3.179 0.862 -2.153
H20 0.028 0.005 0.003
H21 0.001 -0.010 -0.007
H22 -0.018 0.004 -0.014
H23 -0.002 0.000 -0.001
H24 0.000 -0.005 -0.002
H25 -0.003 -0.004 0.001
H26 -0.003 -0.009 -0.007
H27 0.011 -0.003 -0.008
H28 0.004 0.025 0.016
H29 -0.006 -0.006 0.007
H30 -0.018 -0.001 0.010
H31 -0.003 0.016 0.012

Work:
C1 0.000
C2 0.000
C3 0.000
O4 0.000
C5 0.000
C6 0.000
C7 0.000
C8 0.000
C9 0.000
C10 0.000
C11 0.000
O12 0.000
C13 0.000
C14 0.000
C15 0.000
C16 0.000
S17 0.000
H18 0.000
H19 0.170
H20 0.000
H21 0.000
H22 0.000
H23 0.000
H24 0.000
H25 0.000
H26 0.000
H27 0.000
H28 0.000
H29 0.000
H30 0.000
H31 0.000

Sum of the work: 0.170 eV. Energy above the relaxed shape: 0.156 eV

CC(=O)CC(=C=O)Cc1ccc(Cl)cc1:

Positions:
C1 0.768 -2.753 1.301
C2 1.480 -1.651 0.562
O3 2.388 -1.022 1.056
C4 0.965 -1.366 -0.840
C5 1.454 -0.068 -1.415
C6 2.075 -0.054 -2.572
O7 2.621 -0.030 -3.602
C8 1.239 1.233 -0.662
C9 -0.168 1.320 -0.127
C10 -1.304 1.453 -0.671
C11 -2.553 1.521 -0.508
C12 -2.771 1.392 0.858
Cl13 -4.392 1.435 1.468
C14 -1.714 1.227 1.739
C15 -0.415 1.191 1.238
H16 1.307 -2.998 2.209
H17 -0.238 -2.412 1.554
H18 0.662 -3.636 0.672
H19 1.252 -2.211 -1.469
H20 -0.130 -1.380 -0.797
H21 1.436 2.075 -1.326
H22 1.944 1.288 0.167
H23 -1.076 1.571 -2.055
H24 -3.391 1.652 -1.176
H25 -1.904 1.131 2.798
H26 0.416 1.058 1.918

Relaxed positions:
C1 0.768 -2.753 1.301
C2 1.480 -1.651 0.562
O3 2.388 -1.022 1.056
C4 0.965 -1.366 -0.840
C5 1.454 -0.068 -1.415
C6 2.075 -0.054 -2.572
O7 2.621 -0.030 -3.602
C8 1.239 1.233 -0.662
C9 -0.168 1.320 -0.127
C10 -1.253 1.481 -0.990
C11 -2.553 1.521 -0.508
C12 -2.771 1.392 0.858
Cl13 -4.392 1.435 1.468
C14 -1.714 1.227 1.739
C15 -0.415 1.191 1.238
H16 1.307 -2.998 2.209
H17 -0.238 -2.412 1.554
H18 0.662 -3.636 0.672
H19 1.252 -2.211 -1.469
H20 -0.130 -1.380 -0.797
H21 1.436 2.075 -1.326
H22 1.944 1.288 0.167
H23 -1.076 1.571 -2.055
H24 -3.391 1.652 -1.176
H25 -1.904 1.131 2.798
H26 0.416 1.058 1.918

Forces:
C1 -0.021 0.029 -0.011
C2 0.056 0.014 0.024
O3 -0.043 -0.021 -0.015
C4 -0.010 0.011 0.026
C5 -0.024 0.045 0.035
C6 -0.037 0.037 -0.016
O7 0.009 -0.017 0.005
C8 -0.313 0.018 -0.480
C9 4.543 -0.850 5.417
C10 2.690 1.295 -14.639
C11 -6.194 0.047 3.782
C12 -1.312 -0.005 0.881
Cl13 -0.109 -0.012 0.161
C14 0.066 -0.024 0.168
C15 0.928 -0.214 1.381
H16 0.005 -0.009 0.010
H17 0.016 -0.011 0.002
H18 -0.002 -0.004 -0.002
H19 -0.001 -0.013 -0.011
H20 0.000 0.001 -0.017
H21 -0.042 0.000 -0.013
H22 -0.135 0.000 0.054
H23 -0.521 -0.300 3.364
H24 0.463 -0.005 -0.301
H25 0.002 0.003 -0.028
H26 -0.015 -0.016 0.223

Work:
C1 0.000
C2 0.000
O3 0.000
C4 0.000
C5 0.000
C6 0.000
O7 0.000
C8 0.000
C9 0.000
C10 2.422
C11 0.000
C12 0.000
Cl13 0.000
C14 0.000
C15 0.000
H16 0.000
H17 0.000
H18 0.000
H19 0.000
H20 0.000
H21 0.000
H22 0.000
H23 0.000
H24 0.000
H25 0.000
H26 0.000

Sum of the work: 2.422 eV. Energy above the relaxed shape: 2.843 eV